A distorted molecule: calculated positions (nm) and forces (kJ/mol/nm, ±9); atoms in the order of the SMILES, hydrogens last

## FC(F)(F)c1ccc(C(F)(F)F)s1

Energy above the relaxed shape: 505.5 kJ/mol

atom x y z Fx Fy Fz
F1 -0.2661 0.0703 0.2160 567 1618 -2080
C2 -0.1806 0.1456 0.1386 2630 -361 7112
F3 -0.0940 0.2186 0.2675 -1795 -1212 -2700
F4 -0.2298 0.2430 0.0772 -1158 408 -762
C5 -0.0727 0.0680 0.0846 63 -2744 -5053
C6 0.0635 0.0468 0.0903 -4391 9467 12692
C7 0.1284 -0.0095 0.0031 6613 -8731 -9026
C8 0.0544 -0.0866 -0.0851 -4793 5258 1406
C9 0.0862 -0.1661 -0.1970 -784 1801 -2214
F10 0.0635 -0.1092 -0.3243 366 -585 1768
F11 0.2099 -0.1949 -0.1882 2935 -1311 -707
F12 0.0101 -0.2682 -0.1886 -1197 -3013 -846
S13 -0.1230 -0.0252 -0.0767 2458 -139 2072
H14 0.1100 0.1112 0.1927 -1003 -2019 -3083
H15 0.2321 -0.0502 -0.0163 -511 1564 1420